Enthalpies of isomers, computed (gas phase, 298.15 K)

C13H17N (±1 kJ/mol):

| isomer | enthalpy above the lowest of these (kJ/mol) |
| --- | --- |
| Cc1ccc([C@H]2C=CCC[C@H]2N)cc1 | 5 |
| Cc1ccc([C@H]2C=CCC[C@@H]2N)cc1 | 0 |

C4H10N2 (±0.7 kJ/mol):

| isomer | enthalpy above the lowest of these (kJ/mol) |
| --- | --- |
| CN(C)/C=C/N | 9 |
| CN(C)/C=C\N | 0 |

C5H12FOP (±1.5 kJ/mol):

| isomer | enthalpy above the lowest of these (kJ/mol) |
| --- | --- |
| COC[C@H](F)P(C)C | 52 |
| CP(C)COCCF | 52 |
| CP(C)[C@H](O)CCF | 4 |
| CO[C@H](F)CP(C)C | 0 |